Isomers, computed (gas phase, 298.15 K)

**C10H18OS (±0.2 kcal/mol)**

| isomer | enthalpy above the lowest of these (kcal/mol) |
| --- | --- |
| C=C(C)[C@H]1CC[C@H]([S@@](C)=O)CC1 | 0.0 |
| C=C(C)[C@H]1CC[C@@H]([S@@](C)=O)CC1 | 2.0 |

**C9H9NO (±0.5 kcal/mol)**

| isomer | enthalpy above the lowest of these (kcal/mol) |
| --- | --- |
| Cc1ccc2cc(N)oc2c1 | 0.0 |
| NCc1ccc2ccoc2c1 | 9.4 |

**C16H19P (±0.7 kcal/mol)**

| isomer | enthalpy above the lowest of these (kcal/mol) |
| --- | --- |
| CP(C)Cc1cccc(Cc2ccccc2)c1 | 0.0 |
| Cc1ccc([C@@H](c2ccccc2)P(C)C)cc1 | 0.2 |

**C6H9NO2S (±0.2 kcal/mol)**

| isomer | enthalpy above the lowest of these (kcal/mol) |
| --- | --- |
| C=C[C@@H](S/C=C\N)C(=O)O | 0.0 |
| C=C[C@@H](S/C=C/N)C(=O)O | 1.7 |

**C14H23BN2O4 (±0.3 kcal/mol)**

| isomer | enthalpy above the lowest of these (kcal/mol) |
| --- | --- |
| CN(C)[C@@H]1C[C@@H](CCO)N[C@@H]1Oc1ccccc1B(O)O | 0.0 |
| CN(C)[C@@H]1C[C@H](CCO)N[C@@H]1Oc1ccccc1B(O)O | 0.4 |
| CN(C)[C@@H]1C[C@H](CCO)N[C@H]1Oc1ccccc1B(O)O | 2.2 |
| CN(C)[C@@H]1C[C@@H](CCO)N[C@H]1Oc1ccccc1B(O)O | 4.1 |

**C13H18O (±0.6 kcal/mol)**

| isomer | enthalpy above the lowest of these (kcal/mol) |
| --- | --- |
| O[C@@H]1CCCC[C@H]1Cc1ccccc1 | 0.0 |
| CC(=O)c1cccc(CCC(C)C)c1 | 0.1 |
| CC(=O)[C@@H](c1ccccc1)C(C)(C)C | 1.9 |
| CC(=O)CC[C@@H](C)Cc1ccccc1 | 2.9 |
| OC[C@H]1CC[C@H](c2ccccc2)CC1 | 3.1 |
| CCC[C@@H](CC=O)c1ccc(C)cc1 | 8.7 |
| CCO[C@@H]1CCCc2ccccc2C1 | 8.9 |
| CO[C@H]1CC[C@@H](c2ccccc2)CC1 | 11.2 |
| O=CCCCCCCc1ccccc1 | 11.8 |
| Cc1ccc(/C=C/[C@@H](O)C(C)C)cc1 | 13.6 |
| CC(C)(C)c1cccc(/C=C/CO)c1 | 17.3 |
| COC/C=C/c1cccc(C(C)C)c1 | 28.3 |

**C4H5ClO (±0.3 kcal/mol)**

| isomer | enthalpy above the lowest of these (kcal/mol) |
| --- | --- |
| O=C(Cl)C1CC1 | 0.0 |
| CC(=O)/C=C/Cl | 0.2 |
| C/C(Cl)=C/C=O | 1.7 |
| O=C1CC[C@@H]1Cl | 6.4 |
| C#C[C@@H](O)CCl | 31.2 |

**C5H11NO3 (±0.4 kcal/mol)**

| isomer | enthalpy above the lowest of these (kcal/mol) |
| --- | --- |
| CCN(CCO)C(=O)O | 0.0 |
| CC[C@@H](N)C(=O)OCO | 6.9 |
| CCN(COC)C(=O)O | 7.2 |
| CCCOC(=O)[C@@H](N)O | 8.1 |
| CN[C@@H](CCO)C(=O)O | 9.0 |
| CCOC(=O)[C@@H](N)CO | 10.5 |
| C[C@@H](N)C(=O)OCCO | 12.4 |
| COCOC(=O)[C@@H](C)N | 19.3 |
| CCOC(=O)[C@@H](N)OC | 20.2 |
| OCN1CCO[C@@H](O)C1 | 29.3 |
| CC[C@@H](NOC)C(=O)O | 44.7 |
| CON1CCO[C@@H](O)C1 | 65.6 |